Computed electron affinities of radicals (isolated molecules, 298.15 K, from a machine-learned potential, ±2 kJ/mol)

| radical | anion | electron affinity (kJ/mol) |
| --- | --- | --- |
| C=CCC(C[NH])=NO | C=CCC(C[NH-])=NO | 117.9 |
| CC(=O)O[N]C[Si](C)(C)C | CC(=O)O[N-]C[Si](C)(C)C | 125.7 |
| C=CCC(CN)=N[O] | C=CCC(CN)=N[O-] | 169.4 |
| CS(=O)(=O)CC(=O)[CH]N | CS(=O)(=O)CC(=O)[CH-]N | 172.6 |
| CS(=O)(=O)CC(=O)C[NH] | CS(=O)(=O)CC(=O)C[NH-] | 185.5 |
| C=CC1CC(OC(C)=O)C[CH]C1=O | C=CC1CC(OC(C)=O)C[CH-]C1=O | 193.6 |
| C=C[C]1CC(OC(C)=O)CCC1=O | C=C[C-]1CC(OC(C)=O)CCC1=O | 194.4 |
| [CH2]C(=O)ONC[Si](C)(C)C | [CH2-]C(=O)ONC[Si](C)(C)C | 202.0 |
| [CH2]C(=O)OC1CCC(=O)C(C=C)C1 | C=CC1CC(OC([CH2-])=O)CCC1=O | 205.5 |
| [CH2]S(=O)(=O)CC(=O)CN | [CH2-]S(=O)(=O)CC(=O)CN | 251.7 |
| CS(=O)(=O)[CH]C(=O)CN | CS(=O)(=O)[CH-]C(=O)CN | 317.6 |